**Computed proton affinities of O=[N+]([O-])c1cnc(-c2ccccc2)cn1 (isolated molecules, 298.15 K, from a machine-learned potential, ±0.6 kcal/mol)**

ion formed	atom	proton affinity (kcal/mol)
O=[N+]([O-])c1c[nH+]c(-c2ccccc2)cn1	N	206.1
O=[N+]([O-])c1cnc(-c2ccccc2)c[nH+]1	N	204.3